Proton affinities of CS(=O)(=O)c1cc2cccc(S)c2[nH]1 (computed, gas phase, 298.15 K, ±0.6 kcal/mol)

ion formed: atom; proton affinity (kcal/mol)
- CS(=O)(=[OH+])c1cc2cccc(S)c2[nH]1: O; 196.0
- CS(=O)(=O)c1cc2cccc([SH2+])c2[nH]1: S; 185.6